# Enthalpies of isomers, computed (isolated molecules, 298.15 K)

## C10H15B2ClF3NO6 (±0.3 kcal/mol)

isomer	ΔH relative to the lowest isomer listed (kcal/mol)
N[C@@H](Cl)[C@H]1[C@@H](B(O)O)C[C@H](C=O)[C@@]2(OC(F)(F)F)C[C@@]12B(O)O	0.0
N[C@@H](Cl)[C@@H]1[C@H](B(O)O)C[C@@H](C=O)[C@]2(OC(F)(F)F)C[C@@]12B(O)O	35.2

## C12H12BNO4 (±0.8 kcal/mol)

isomer	ΔH relative to the lowest isomer listed (kcal/mol)
C=C[C@@H](OC(=O)Cc1ccc(C#N)cc1)B(O)O	0.0
O=[N+]([O-])c1ccc(/C=C/C=C/C=C/B(O)O)cc1	72.4

## C15H27N3OS (±0.3 kcal/mol)

isomer	ΔH relative to the lowest isomer listed (kcal/mol)
O=C(N[C@@H]1CCCCN1)[C@@]12CCNCC[C@H]1CCSC2	0.0
O=C(N[C@@H]1CCCCN1)[C@]12CCNCC[C@@H]1CCSC2	1.6
O=C(N[C@@H]1CCCCN1)[C@]12CCNCC[C@H]1CCSC2	4.7
O=C(N[C@@H]1CCCCN1)[C@@]12CCNCC[C@@H]1CCSC2	4.8

## C7H10O3 (±0.5 kcal/mol)

isomer	ΔH relative to the lowest isomer listed (kcal/mol)
COc1coc(CCO)c1	0.0
C#C[C@@]1(OCCO)O[C@@H]1C	44.5